# Conformers, calculated (gas phase, atoms numbered as in the SMILES, hydrogens last, from a machine-learned potential, ±0.4 kJ/mol)

## CC(C)(C)C1CCN(C=O)CC1

conformer	shape	energy above the lowest (kJ/mol)
1	C1-C2-C5-C6 -176°; C7-N8-C9-O10 2°	0.0
2	C1-C2-C5-C6 176°; C7-N8-C9-O10 -3°	17.3
3	C1-C2-C5-C6 66°; C7-N8-C9-O10 -176°	19.4
4	C1-C2-C5-C6 -71°; C7-N8-C9-O10 9°	20.1

## C=C(C)[C@@H]1CC[C@@H](P(C)C)CC1

conformer	shape	energy above the lowest (kJ/mol)
1	C1-C2-C4-C5 -118°; C6-C7-P8-C9 -169°; C2 on C4 equatorial; P8 on C7 equatorial	0.0
2	C1-C2-C4-C5 107°; C6-C7-P8-C9 -169°; C2 on C4 equatorial; P8 on C7 equatorial	0.7
3	C1-C2-C4-C5 -118°; C6-C7-P8-C9 -56°; C2 on C4 equatorial; P8 on C7 equatorial	4.3
4	C1-C2-C4-C5 16°; C6-C7-P8-C9 -55°; C2 on C4 equatorial; P8 on C7 equatorial	5.0
5	C1-C2-C4-C5 -125°; C6-C7-P8-C9 -76°	23.8

## O=C(O)Cc1ncon1

conformer	shape	energy above the lowest (kJ/mol)
1	O1-C2-O3-H10 0°; O1-C2-C4-C5 8°; C2-C4-C5-N6 72°	0.0
2	O1-C2-O3-H10 -1°; O1-C2-C4-C5 145°; C2-C4-C5-N6 -61°	1.8
3	O1-C2-O3-H10 177°; O1-C2-C4-C5 -147°; C2-C4-C5-N6 -47°; hydrogen bond O3-H···N6 1.91 Å	5.6
4	O1-C2-O3-H10 -177°; O1-C2-C4-C5 169°; C2-C4-C5-N6 -170°; hydrogen bond O3-H···N9 1.84 Å	11.1

## CC(=O)c1cc(CNc2snc3c2CCC3)c(C)cn1

conformer	shape	energy above the lowest (kJ/mol)
1	C1-C2-C4-C5 -179°; C5-C6-C7-N8 8°; C6-C7-N8-C9 65°; C7-N8-C9-S10 37°	0.0
2	C1-C2-C4-C5 177°; C5-C6-C7-N8 -6°; C6-C7-N8-C9 -68°; C7-N8-C9-S10 -28°	1.2
3	C1-C2-C4-C5 -178°; C5-C6-C7-N8 -105°; C6-C7-N8-C9 -173°; C7-N8-C9-S10 19°	2.3
4	C1-C2-C4-C5 -178°; C5-C6-C7-N8 -103°; C6-C7-N8-C9 -175°; C7-N8-C9-S10 22°	2.3
5	C1-C2-C4-C5 -178°; C5-C6-C7-N8 -104°; C6-C7-N8-C9 -175°; C7-N8-C9-S10 20°	2.5

## C[C@H](CN)C1CCC1

conformer	shape	energy above the lowest (kJ/mol)
1	C1-C2-C3-N4 62°; C2-C3-N4-H15 172°; C1-C2-C5-C6 -65°	0.0
2	C1-C2-C3-N4 63°; C2-C3-N4-H15 68°; C1-C2-C5-C6 -170°	0.4
3	C1-C2-C3-N4 -62°; C2-C3-N4-H15 -169°; C1-C2-C5-C6 -170°	1.0
4	C1-C2-C3-N4 -62°; C2-C3-N4-H15 60°; C1-C2-C5-C6 -66°	1.5
5	C1-C2-C3-N4 172°; C2-C3-N4-H15 -58°; C1-C2-C5-C6 -166°	2.7

## CC(=O)OC[C@H](CN)Cc1ccccc1

conformer	shape	energy above the lowest (kJ/mol)
1	C1-C2-O4-C5 -180°; C2-O4-C5-C6 -81°; O4-C5-C6-C7 -64°; C5-C6-C7-N8 -66°; C6-C7-N8-H24 158°	0.0
2	C1-C2-O4-C5 -178°; C2-O4-C5-C6 103°; O4-C5-C6-C7 -62°; C5-C6-C7-N8 -62°; C6-C7-N8-H24 -57°; hydrogen bond N8-H···O3 2.22 Å	0.5
3	C1-C2-O4-C5 -179°; C2-O4-C5-C6 -180°; O4-C5-C6-C7 64°; C5-C6-C7-N8 168°; C6-C7-N8-H24 -74°	1.8
4	C1-C2-O4-C5 180°; C2-O4-C5-C6 -179°; O4-C5-C6-C7 -170°; C5-C6-C7-N8 -63°; C6-C7-N8-H24 -166°	2.7
5	C1-C2-O4-C5 -177°; C2-O4-C5-C6 142°; O4-C5-C6-C7 49°; C5-C6-C7-N8 173°; C6-C7-N8-H24 -68°	3.4